## Calculated reaction enthalpies from bond strengths (isolated molecules, 298.15 K, bond dissociation enthalpies in kJ/mol, ±2 kJ/mol)

C#Cc1cscc1N + S → NS + C#Cc1ccsc1: ΔH 62.1 kJ/mol
  broken: N-C in C#Cc1cscc1N 448.0, S-H in S 380.5
  formed: N-S in NS 278.6, C-H in C#Cc1ccsc1 487.8

NCc1cc[nH]n1 + C → Cc1cc(CN)n[nH]1 + [H][H]: ΔH 37.5 kJ/mol
  broken: C-H in NCc1cc[nH]n1 497.5, C-H in C 438.0
  formed: C-C in Cc1cc(CN)n[nH]1 462.6, H-H in [H][H] 435.4

COc1cccc(C)c1 + O → COc1ccc(O)c(C)c1 + [H][H]: ΔH 70.3 kJ/mol
  broken: C-H in COc1cccc(C)c1 475.0, O-H in O 496.4
  formed: C-O in COc1ccc(O)c(C)c1 465.7, H-H in [H][H] 435.4